**Enthalpies of isomers, calculated (isolated molecules, 298.15 K)**

C18H22N4OS (±1.4 kJ/mol)

{"isomer": "NC(=O)C1(/C=N/[C@@H]2[C@@H]3CC[C@H](C#Cc4ncns4)[C@@H]32)CCCCC1", "enthalpy_above_the_lowest_of_these_kj_per_mol": 0.0}
{"isomer": "NC(=O)C1(/C=N/[C@@H]2[C@H]3CC[C@@H](C#Cc4ncns4)[C@H]32)CCCCC1", "enthalpy_above_the_lowest_of_these_kj_per_mol": 12.9}

C7H10O4 (±0.9 kJ/mol)

{"isomer": "CC(=O)/C=C(\\O)CCC(=O)O", "enthalpy_above_the_lowest_of_these_kj_per_mol": 0.0}
{"isomer": "CC(=O)/C=C(/O)CCC(=O)O", "enthalpy_above_the_lowest_of_these_kj_per_mol": 26.8}

C8H14O (±0.8 kJ/mol)

{"isomer": "C=COC/C=C/C(C)C", "enthalpy_above_the_lowest_of_these_kj_per_mol": 0.0}
{"isomer": "C=COC/C=C\\C(C)C", "enthalpy_above_the_lowest_of_these_kj_per_mol": 6.9}

C14H16O2S (±1.1 kJ/mol)

{"isomer": "COc1ccc([C@H]2C=C[C@H]([S@@](C)=O)C=C2)cc1", "enthalpy_above_the_lowest_of_these_kj_per_mol": 0.0}
{"isomer": "COc1ccc([C@H]2C=C[C@@H]([S@@](C)=O)C=C2)cc1", "enthalpy_above_the_lowest_of_these_kj_per_mol": 0.8}

C8H11NO4 (±1 kJ/mol)

{"isomer": "NC(=O)C[C@@H](O)[C@@H](O)c1ccco1", "enthalpy_above_the_lowest_of_these_kj_per_mol": 0.7}
{"isomer": "NC(=O)C[C@@H](O)[C@H](O)c1ccco1", "enthalpy_above_the_lowest_of_these_kj_per_mol": 0.0}

C7H8O4S (±2 kJ/mol)

{"isomer": "O=S(=O)(O)COc1ccccc1", "enthalpy_above_the_lowest_of_these_kj_per_mol": 58.8}
{"isomer": "CS(=O)(=O)[C@@H]1O[C@H]1c1ccco1", "enthalpy_above_the_lowest_of_these_kj_per_mol": 227.5}
{"isomer": "CC(=O)c1ccc(S(C)(=O)=O)o1", "enthalpy_above_the_lowest_of_these_kj_per_mol": 115.7}
{"isomer": "C#C[C@@H](O)/C=C/C(=O)S(C)(=O)=O", "enthalpy_above_the_lowest_of_these_kj_per_mol": 320.4}
{"isomer": "C=Cc1ccc(OS(C)(=O)=O)o1", "enthalpy_above_the_lowest_of_these_kj_per_mol": 148.0}
{"isomer": "CC(=O)Oc1ccc([S@@](C)=O)o1", "enthalpy_above_the_lowest_of_these_kj_per_mol": 150.0}
{"isomer": "C=C/C=C(\\C(=O)C(=O)O)[S@@](C)=O", "enthalpy_above_the_lowest_of_these_kj_per_mol": 164.5}
{"isomer": "C#C[C@@H]1COC(=O)[C@H]1S(C)(=O)=O", "enthalpy_above_the_lowest_of_these_kj_per_mol": 189.9}
{"isomer": "O=S(=O)(OCO)c1ccccc1", "enthalpy_above_the_lowest_of_these_kj_per_mol": 38.0}
{"isomer": "COC(=O)c1ccc([S@@](C)=O)o1", "enthalpy_above_the_lowest_of_these_kj_per_mol": 149.4}
{"isomer": "O=S(=O)(O)OCc1ccccc1", "enthalpy_above_the_lowest_of_these_kj_per_mol": 8.7}
{"isomer": "O=C(OCO)OCc1cccs1", "enthalpy_above_the_lowest_of_these_kj_per_mol": 0.0}

C12H18O2S2 (±3 kJ/mol)

{"isomer": "CC(C)(C)CSc1ccc(S(C)(=O)=O)cc1", "enthalpy_above_the_lowest_of_these_kj_per_mol": 0.0}
{"isomer": "C#C[C@@H]1CCCS[C@@H]2CCOCS[C@H](O)[C@@H]12", "enthalpy_above_the_lowest_of_these_kj_per_mol": 247.2}

C12H18N4O5S (±1.3 kJ/mol)

{"isomer": "COc1nc(/C=N\\O)nc(S(N)(=O)=O)c1COC1CCCC1", "enthalpy_above_the_lowest_of_these_kj_per_mol": 5.4}
{"isomer": "COc1nc(/C=N/O)nc(S(N)(=O)=O)c1COC1CCCC1", "enthalpy_above_the_lowest_of_these_kj_per_mol": 0.0}